# Bond dissociation enthalpies, calculated (isolated molecules, 298.15 K, ±2 kJ/mol)

## COP(OC)OCOC(F)(F)F

bond: radicals formed | bond dissociation enthalpy (kJ/mol)
C-O: [CH3] + COP([O])OCOC(F)(F)F | 249.3
C-O: COP([O])OC + [CH2]OC(F)(F)F | 261.6
O-P: CO[P]OC + [O]COC(F)(F)F | 396.5
O-P: C[O] + CO[P]OCOC(F)(F)F | 402.3
C-H: [CH2]OP(OC)OCOC(F)(F)F + [H] | 415.0
C-O: [CH2]OP(OC)OC + [O]C(F)(F)F | 418.9
C-H: COP(OC)O[CH]OC(F)(F)F + [H] | 419.6
C-O: COP(OC)OC[O] + F[C](F)F | 424.0
C-F: COP(OC)OCO[C](F)F + [F] | 534.0

## COP(OC)OCP(C)C

C-O: COP([O])OC + [CH2]P(C)C | 220.1
C-O: [CH3] + COP([O])OCP(C)C | 239.0
C-P: [CH2]OP(OC)OC + C[P]C | 295.1
C-P: COP(OC)OC[P]C + [CH3] | 318.2
O-P: CO[P]OC + CP(C)C[O] | 369.9
C-H: COP(OC)O[CH]P(C)C + [H] | 390.8
O-P: C[O] + CO[P]OCP(C)C | 396.9
C-H: [CH2]OP(OC)OCP(C)C + [H] | 410.8
C-H: [CH2]P(C)COP(OC)OC + [H] | 412.6

## COP(OC)OCSC

C-O: COP([O])OC + [CH2]SC | 215.3
C-O: [CH3] + COP([O])OCSC | 241.2
C-S: [CH2]OP(OC)OC + C[S] | 300.8
C-S: COP(OC)OC[S] + [CH3] | 310.1
C-H: COP(OC)O[CH]SC + [H] | 391.8
O-P: CO[P]OC + CSC[O] | 392.2
C-H: [CH2]SCOP(OC)OC + [H] | 396.2
O-P: C[O] + CO[P]OCSC | 396.9
C-H: [CH2]OP(OC)OCSC + [H] | 410.9

## COP(OC)OCc1ccc(C#N)cc1

C-O: COP([O])OC + [CH2]c1ccc(C#N)cc1 | 191.1
C-O: [CH3] + COP([O])OCc1ccc(C#N)cc1 | 242.8
C-H: COP(OC)O[CH]c1ccc(C#N)cc1 + [H] | 351.4
O-P: C[O] + CO[P]OCc1ccc(C#N)cc1 | 399.2
O-P: CO[P]OC + N#Cc1ccc(C[O])cc1 | 402.6
C-H: [CH2]OP(OC)OCc1ccc(C#N)cc1 + [H] | 412.3
C-C: [CH2]OP(OC)OC + N#Cc1cc[c]cc1 | 425.9
C-H: COP(OC)OCc1[c]cc(C#N)cc1 + [H] | 475.7
C-H: COP(OC)OCc1c[c]c(C#N)cc1 + [H] | 478.8
C-C: COP(OC)OCc1cc[c]cc1 + [C]#N | 560.4

## COP(OC)OCc1ccc(C(F)(F)F)cc1

C-O: COP([O])OC + [CH2]c1ccc(C(F)(F)F)cc1 | 194.2
C-O: [CH3] + COP([O])OCc1ccc(C(F)(F)F)cc1 | 239.6
C-H: COP(OC)O[CH]c1ccc(C(F)(F)F)cc1 + [H] | 354.7
O-P: C[O] + CO[P]OCc1ccc(C(F)(F)F)cc1 | 401.4
O-P: CO[P]OC + [O]Cc1ccc(C(F)(F)F)cc1 | 402.6
C-H: [CH2]OP(OC)OCc1ccc(C(F)(F)F)cc1 + [H] | 410.8
C-C: [CH2]OP(OC)OC + FC(F)(F)c1cc[c]cc1 | 425.4
C-C: COP(OC)OCc1cc[c]cc1 + F[C](F)F | 463.3
C-H: COP(OC)OCc1[c]cc(C(F)(F)F)cc1 + [H] | 475.8
C-H: COP(OC)OCc1c[c]c(C(F)(F)F)cc1 + [H] | 476.8
C-F: COP(OC)OCc1ccc([C](F)F)cc1 + [F] | 498.5

## COP(OC)OCc1ccc([N+](=O)[O-])cc1

C-O: COP([O])OC + [CH2]c1ccc([N+](=O)[O-])cc1 | 191.2
C-O: [CH3] + COP([O])OCc1ccc([N+](=O)[O-])cc1 | 240.5
C-N: COP(OC)OCc1cc[c]cc1 + O=[N+][O-] | 308.8
C-H: COP(OC)O[CH]c1ccc([N+](=O)[O-])cc1 + [H] | 348.3
O-P: C[O] + CO[P]OCc1ccc([N+](=O)[O-])cc1 | 399.5
O-P: CO[P]OC + [O]Cc1ccc([N+](=O)[O-])cc1 | 402.8
C-H: [CH2]OP(OC)OCc1ccc([N+](=O)[O-])cc1 + [H] | 411.8
C-C: [CH2]OP(OC)OC + O=[N+]([O-])c1cc[c]cc1 | 426.6
C-H: COP(OC)OCc1[c]cc([N+](=O)[O-])cc1 + [H] | 476.8
C-H: COP(OC)OCc1c[c]c([N+](=O)[O-])cc1 + [H] | 482.9